## Bond lengths and angles (calculated, gas phase, atoms numbered as in the SMILES, hydrogens last)

### O=C(Nc1ccccc1)N[C@H]1[C@@H]2CCS[C@H]2C[C@H]1B(O)O

bond	length (Å)
O1=C2	1.230
C2-N3	1.378
N3-C4	1.412
C4:C5	1.395
C5:C6	1.390
C6:C7	1.391
C7:C8	1.391
C8:C9	1.389
C2-N10	1.350
N10-C11	1.453
C11-C12	1.520
C12-C13	1.513
C13-C14	1.540
C14-S15	1.847
S15-C16	1.808
C16-C17	1.517
C17-C18	1.554
C18-B19	1.585
B19-O20	1.359
B19-O21	1.366
C9:C4	1.394
C18-C11	1.579
C16-C12	1.513
N3-H22	1.006
C5-H23	1.081
C6-H24	1.081
C7-H25	1.080
C8-H26	1.081
C9-H27	1.082
N10-H28	1.005
C11-H29	1.090
C12-H30	1.099
C13-H31	1.092
C13-H32	1.091
C14-H33	1.088
C14-H34	1.087
C16-H35	1.095
C17-H36	1.088
C17-H37	1.090
C18-H38	1.095
O20-H39	0.969
O21-H40	0.960

angle	value (degrees)
O1-C2-N3	120.3
O1-C2-N10	122.4
N3-C2-N10	117.3
C2-N3-C4	126.5
N3-C4-C5	120.7
N3-C4-C9	119.7
C5-C4-C9	119.6
C4-C5-C6	119.9
C5-C6-C7	120.4
C6-C7-C8	119.6
C7-C8-C9	120.3
C8-C9-C4	120.1
C2-N10-C11	121.2
N10-C11-C12	110.3

### O=C(Nc1ccccc1)N[C@H]1[C@H]2NCS[C@@H]12

bond	length (Å)
O1=C2	1.215
C2-N3	1.368
N3-C4	1.404
C4:C5	1.398
C5:C6	1.386
C6:C7	1.391
C7:C8	1.389
C8:C9	1.391
C2-N10	1.396
N10-C11	1.427
C11-C12	1.507
C12-N13	1.443
N13-C14	1.458
C14-S15	1.843
S15-C16	1.775
C9:C4	1.395
C16-C11	1.518
C16-C12	1.505
N3-H17	1.012
C5-H18	1.083
C6-H19	1.081
C7-H20	1.080
C8-H21	1.081
C9-H22	1.076
N10-H23	1.008
C11-H24	1.086
C12-H25	1.080
N13-H26	1.012
C14-H27	1.087
C14-H28	1.083
C16-H29	1.079

angle	value (degrees)
O1-C2-N3	125.6
O1-C2-N10	120.9
N3-C2-N10	113.4
C2-N3-C4	126.9
N3-C4-C5	116.5
N3-C4-C9	123.9
C5-C4-C9	119.5
C4-C5-C6	120.5
C5-C6-C7	120.2
C6-C7-C8	119.1
C7-C8-C9	121.4
C8-C9-C4	119.2
C2-N10-C11	123.0
N10-C11-C12	122.1

### O=C(Nc1ccccc1)N[C@H]1[C@@H]2NCS[C@@H]21

bond	length (Å)
O1=C2	1.216
C2-N3	1.370
N3-C4	1.405
C4:C5	1.398
C5:C6	1.386
C6:C7	1.391
C7:C8	1.389
C8:C9	1.392
C2-N10	1.387
N10-C11	1.423
C11-C12	1.500
C12-N13	1.439
N13-C14	1.446
C14-S15	1.856
S15-C16	1.776
C9:C4	1.395
C16-C11	1.520
C16-C12	1.510
N3-H17	1.005
C5-H18	1.083
C6-H19	1.081
C7-H20	1.080
C8-H21	1.081
C9-H22	1.076
N10-H23	1.007
C11-H24	1.087
C12-H25	1.079
N13-H26	1.012
C14-H27	1.085
C14-H28	1.086
C16-H29	1.080

angle	value (degrees)
O1-C2-N3	125.3
O1-C2-N10	121.0
N3-C2-N10	113.7
C2-N3-C4	127.8
N3-C4-C5	116.6
N3-C4-C9	123.7
C5-C4-C9	119.7
C4-C5-C6	120.5
C5-C6-C7	120.2
C6-C7-C8	119.1
C7-C8-C9	121.4
C8-C9-C4	119.1
C2-N10-C11	123.4
N10-C11-C12	116.2

### O=C(Nc1ccccc1)N[C@H]1C[C@H]2CCC[C@@H]2N(C(F)(F)F)C1

bond	length (Å)
O1=C2	1.218
C2-N3	1.384
N3-C4	1.408
C4:C5	1.396
C5:C6	1.390
C6:C7	1.390
C7:C8	1.391
C8:C9	1.389
C2-N10	1.366
N10-C11	1.449
C11-C12	1.521
C12-C13	1.514
C13-C14	1.523
C14-C15	1.548
C15-C16	1.546
C16-C17	1.525
C17-N18	1.467
N18-C19	1.403
C19-F20	1.357
C19-F21	1.331
C19-F22	1.333
N18-C23	1.471
C9:C4	1.396
C23-C11	1.528
C17-C13	1.524
N3-H24	1.006
C5-H25	1.081
C6-H26	1.081
C7-H27	1.080
C8-H28	1.081
C9-H29	1.082
N10-H30	1.006
C11-H31	1.090
C12-H32	1.091
C12-H33	1.097
C13-H34	1.096
C14-H35	1.092
C14-H36	1.088
C15-H37	1.088
C15-H38	1.088
C16-H39	1.089
C16-H40	1.087
C17-H41	1.102
C23-H42	1.100
C23-H43	1.085

angle	value (degrees)
O1-C2-N3	120.6
O1-C2-N10	123.1
N3-C2-N10	116.4
C2-N3-C4	128.3
N3-C4-C5	121.2
N3-C4-C9	119.4
C5-C4-C9	119.4
C4-C5-C6	120.0
C5-C6-C7	120.6
C6-C7-C8	119.4
C7-C8-C9	120.4
C8-C9-C4	120.3
C2-N10-C11	119.9
N10-C11-C12	109.7

### O=C(Nc1ccccc1)N[C@H]1C[C@@H]2CCC[C@H]2N(C(F)(F)F)C1

bond	length (Å)
O1=C2	1.217
C2-N3	1.378
N3-C4	1.403
C4:C5	1.396
C5:C6	1.391
C6:C7	1.389
C7:C8	1.391
C8:C9	1.386
C2-N10	1.372
N10-C11	1.452
C11-C12	1.532
C12-C13	1.514
C13-C14	1.524
C14-C15	1.549
C15-C16	1.546
C16-C17	1.524
C17-N18	1.472
N18-C19	1.405
C19-F20	1.353
C19-F21	1.334
C19-F22	1.332
N18-C23	1.477
C9:C4	1.398
C23-C11	1.520
C17-C13	1.525
N3-H24	1.005
C5-H25	1.076
C6-H26	1.081
C7-H27	1.080
C8-H28	1.081
C9-H29	1.083
N10-H30	1.007
C11-H31	1.089
C12-H32	1.090
C12-H33	1.094
C13-H34	1.096
C14-H35	1.088
C14-H36	1.092
C15-H37	1.088
C15-H38	1.088
C16-H39	1.090
C16-H40	1.087
C17-H41	1.101
C23-H42	1.096
C23-H43	1.085

angle	value (degrees)
O1-C2-N3	124.6
O1-C2-N10	122.4
N3-C2-N10	113.0
C2-N3-C4	128.0
N3-C4-C5	123.7
N3-C4-C9	116.7
C5-C4-C9	119.5
C4-C5-C6	119.2
C5-C6-C7	121.5
C6-C7-C8	119.0
C7-C8-C9	120.2
C8-C9-C4	120.6
C2-N10-C11	119.5
N10-C11-C12	112.9

### O=C(Nc1ccccc1)N[C@H]1CC[C@H](Cl)C1

bond	length (Å)
O1=C2	1.222
C2-N3	1.387
N3-C4	1.409
C4:C5	1.395
C5:C6	1.389
C6:C7	1.391
C7:C8	1.390
C8:C9	1.390
C2-N10	1.359
N10-C11	1.455
C11-C12	1.552
C12-C13	1.531
C13-C14	1.521
C14-Cl15	1.808
C14-C16	1.516
C9:C4	1.396
C16-C11	1.539
N3-H17	1.006
C5-H18	1.082
C6-H19	1.081
C7-H20	1.080
C8-H21	1.081
C9-H22	1.081
N10-H23	1.004
C11-H24	1.088
C12-H25	1.089
C12-H26	1.087
C13-H27	1.091
C13-H28	1.087
C14-H29	1.085
C16-H30	1.087
C16-H31	1.090

angle	value (degrees)
O1-C2-N3	120.1
O1-C2-N10	123.3
N3-C2-N10	116.5
C2-N3-C4	127.8
N3-C4-C5	119.6
N3-C4-C9	121.0
C5-C4-C9	119.4
C4-C5-C6	120.3
C5-C6-C7	120.4
C6-C7-C8	119.4
C7-C8-C9	120.5
C8-C9-C4	120.0
C2-N10-C11	121.4
N10-C11-C12	115.4